**Conformers (computed, gas phase, atoms numbered as in the SMILES, hydrogens last, machine-learned potential, ±0.1 kcal/mol)**

**CP(C)c1ccc([Si](C)(C)C)cc1NO**

conformer	shape	energy above the lowest (kcal/mol)
1	C1-P2-C4-C5 -101°; C6-C7-Si8-C9 56°; C12-C13-N14-O15 -26°; C13-N14-O15-H35 124°	0.00
2	C1-P2-C4-C5 -103°; C6-C7-Si8-C9 106°; C12-C13-N14-O15 -25°; C13-N14-O15-H35 124°	0.03
3	C1-P2-C4-C5 -3°; C6-C7-Si8-C9 76°; C12-C13-N14-O15 107°; C13-N14-O15-H35 97°	1.54
4	C1-P2-C4-C5 102°; C6-C7-Si8-C9 107°; C12-C13-N14-O15 25°; C13-N14-O15-H35 54°	2.00
5	C1-P2-C4-C5 103°; C6-C7-Si8-C9 165°; C12-C13-N14-O15 24°; C13-N14-O15-H35 54°	2.06

**Cl/C=C/C=N/c1ccc(Cl)cc1**

conformer	shape	energy above the lowest (kcal/mol)
1	C2-C3-C4-N5 179°; C4-N5-C6-C7 140°	0.00
2	C2-C3-C4-N5 6°; C4-N5-C6-C7 42°	2.07

**Cl/C=C/C=N\c1ccc(Cl)cc1**

conformer	shape	energy above the lowest (kcal/mol)
1	C2-C3-C4-N5 -180°; C4-N5-C6-C7 91°	0.00
2	C2-C3-C4-N5 -13°; C4-N5-C6-C7 102°	3.28

**Cl/C=C\C=N\c1ccc(Cl)cc1**

conformer	shape	energy above the lowest (kcal/mol)
1	C2-C3-C4-N5 -180°; C4-N5-C6-C7 91°	0.00
2	C2-C3-C4-N5 8°; C4-N5-C6-C7 -141°	2.89

**COC(=O)[C@@H]1O[C@H]1C(C)C**

conformer	shape	energy above the lowest (kcal/mol)
1	C1-O2-C3-O4 1°; O2-C3-C5-O6 -151°; O6-C7-C8-C9 -76°	0.00
2	C1-O2-C3-O4 1°; O2-C3-C5-O6 26°; O6-C7-C8-C9 162°	0.08
3	C1-O2-C3-O4 1°; O2-C3-C5-O6 -153°; O6-C7-C8-C9 168°	0.57
4	C1-O2-C3-O4 1°; O2-C3-C5-O6 -153°; O6-C7-C8-C9 48°	0.72
5	C1-O2-C3-O4 1°; O2-C3-C5-O6 26°; O6-C7-C8-C9 49°	0.84

**O=C(O)CC#CCF**

conformer	shape	energy above the lowest (kcal/mol)
1	O1-C2-O3-H9 0°; O1-C2-C4-C5 0°	0.00
2	O1-C2-O3-H9 1°; O1-C2-C4-C5 -132°	0.47
3	O1-C2-O3-H9 -1°; O1-C2-C4-C5 63°	1.12
4	O1-C2-O3-H9 -180°; O1-C2-C4-C5 -177°	1.97
5	O1-C2-O3-H9 -180°; O1-C2-C4-C5 0°	5.56